Conformers of C[C@]1(S(=O)(=O)Nc2cccc(CO)c2)CCC[C@@H](F)CC1, computed (gas phase, atoms numbered as in the SMILES, hydrogens last, machine-learned potential, ±0.4 kJ/mol)

| conformer | shape | energy above the lowest (kJ/mol) |
| --- | --- | --- |
| 1 | C1-C2-S3-O4 175°; C2-S3-N6-C7 67°; S3-N6-C7-C8 50°; C10-C11-C12-O13 -161°; C11-C12-O13-H31 -173° | 0.0 |
| 2 | C1-C2-S3-O4 60°; C2-S3-N6-C7 -70°; S3-N6-C7-C8 -48°; C10-C11-C12-O13 162°; C11-C12-O13-H31 174° | 0.7 |
| 3 | C1-C2-S3-O4 -51°; C2-S3-N6-C7 -101°; S3-N6-C7-C8 -166°; C10-C11-C12-O13 -31°; C11-C12-O13-H31 -58° | 2.5 |
| 4 | C1-C2-S3-O4 174°; C2-S3-N6-C7 -67°; S3-N6-C7-C8 132°; C10-C11-C12-O13 5°; C11-C12-O13-H31 -179° | 2.8 |
| 5 | C1-C2-S3-O4 179°; C2-S3-N6-C7 -108°; S3-N6-C7-C8 -63°; C10-C11-C12-O13 -141°; C11-C12-O13-H31 60° | 7.6 |